**Calculated reaction enthalpies from bond strengths (isolated molecules, 298.15 K, bond dissociation enthalpies in kJ/mol, ±3 kJ/mol)**

c1ccc(-c2c[nH]c(-c3ccccc3)n2)cc1 + C -> Cc1c[nH]c(-c2ccccc2)n1 + c1ccccc1; broken C-C in c1ccc(-c2c[nH]c(-c3ccccc3)n2)cc1 523, C-H in C 438; formed C-C in Cc1c[nH]c(-c2ccccc2)n1 459, C-H in c1ccccc1 471; ΔH 961 - 930 = 31 kJ/mol

c1ccc(-c2c[nH]cn2)cc1 + ClCl -> Cl + Clc1nc(-c2ccccc2)c[nH]1; broken H-C in c1ccc(-c2c[nH]cn2)cc1 489, Cl-Cl in ClCl 242; formed H-Cl in Cl 431, C-Cl in Clc1nc(-c2ccccc2)c[nH]1 414; ΔH 731 - 845 = -114 kJ/mol